## Conformers (computed, isolated molecules, atoms numbered as in the SMILES, hydrogens last, ±0.4 kJ/mol)

### CC(=O)O[C@@H](CF)c1ccco1

conformer  shape                                                                    energy above the lowest (kJ/mol)
1          C1-C2-O4-C5 179°; C2-O4-C5-C6 155°; O4-C5-C6-F7 -66°; O4-C5-C8-C9 100°   0.0
2          C1-C2-O4-C5 177°; C2-O4-C5-C6 155°; O4-C5-C6-F7 -176°; O4-C5-C8-C9 104°  3.5
3          C1-C2-O4-C5 180°; C2-O4-C5-C6 150°; O4-C5-C6-F7 -69°; O4-C5-C8-C9 -15°   4.3
4          C1-C2-O4-C5 178°; C2-O4-C5-C6 87°; O4-C5-C6-F7 -179°; O4-C5-C8-C9 112°   4.9

### CC(=O)O[C@@H](CN(C)C)c1ccc(F)cc1

conformer  shape                                                                                        energy above the lowest (kJ/mol)
1          C1-C2-O4-C5 -173°; C2-O4-C5-C6 101°; O4-C5-C6-N7 -60°; C5-C6-N7-C8 163°; O4-C5-C10-C11 -43°  0.0
2          C1-C2-O4-C5 180°; C2-O4-C5-C6 84°; O4-C5-C6-N7 -166°; C5-C6-N7-C8 85°; O4-C5-C10-C11 147°    3.8
3          C1-C2-O4-C5 176°; C2-O4-C5-C6 151°; O4-C5-C6-N7 172°; C5-C6-N7-C8 63°; O4-C5-C10-C11 101°    5.3
4          C1-C2-O4-C5 177°; C2-O4-C5-C6 159°; O4-C5-C6-N7 -84°; C5-C6-N7-C8 67°; O4-C5-C10-C11 123°    6.9
5          C1-C2-O4-C5 175°; C2-O4-C5-C6 155°; O4-C5-C6-N7 66°; C5-C6-N7-C8 -86°; O4-C5-C10-C11 -48°    8.7

### CC(=O)O[C@@H](CN)CC(N)=O

conformer  shape                                                                                                                        energy above the lowest (kJ/mol)
1          C1-C2-O4-C5 -179°; C2-O4-C5-C6 164°; O4-C5-C6-N7 -63°; C5-C6-N7-H18 -64°; O4-C5-C8-C9 143°; hydrogen bond N10-H···O3 2.18 Å  0.0
2          C1-C2-O4-C5 178°; C2-O4-C5-C6 83°; O4-C5-C6-N7 69°; C5-C6-N7-H18 -58°; O4-C5-C8-C9 -177°; hydrogen bond N10-H···N7 2.26 Å    0.3
3          C1-C2-O4-C5 -172°; C2-O4-C5-C6 126°; O4-C5-C6-N7 -59°; C5-C6-N7-H18 -168°; O4-C5-C8-C9 67°; hydrogen bond N10-H···O3 2.02 Å  4.5
4          C1-C2-O4-C5 174°; C2-O4-C5-C6 85°; O4-C5-C6-N7 -175°; C5-C6-N7-H18 72°; O4-C5-C8-C9 68°                                      6.1
5          C1-C2-O4-C5 -178°; C2-O4-C5-C6 150°; O4-C5-C6-N7 176°; C5-C6-N7-H18 55°; O4-C5-C8-C9 -75°                                    6.8

### CC(=O)O[C@@H](CN)CC1CCC1

conformer  shape                                                                                      energy above the lowest (kJ/mol)
1          C1-C2-O4-C5 -173°; C2-O4-C5-C6 95°; O4-C5-C6-N7 -54°; C5-C6-N7-H19 -176°; O4-C5-C8-C9 64°  0.0
2          C1-C2-O4-C5 179°; C2-O4-C5-C6 153°; O4-C5-C6-N7 64°; C5-C6-N7-H19 -54°; O4-C5-C8-C9 176°   1.0
3          C1-C2-O4-C5 178°; C2-O4-C5-C6 157°; O4-C5-C6-N7 -63°; C5-C6-N7-H19 -60°; O4-C5-C8-C9 -55°  1.2
4          C1-C2-O4-C5 -180°; C2-O4-C5-C6 84°; O4-C5-C6-N7 -172°; C5-C6-N7-H19 -60°; O4-C5-C8-C9 67°  1.8
5          C1-C2-O4-C5 179°; C2-O4-C5-C6 85°; O4-C5-C6-N7 63°; C5-C6-N7-H19 -54°; O4-C5-C8-C9 178°    2.6

### CC(=O)O[C@@H](CN)Cc1ccccc1

conformer  shape                                                                                      energy above the lowest (kJ/mol)
1          C1-C2-O4-C5 179°; C2-O4-C5-C6 155°; O4-C5-C6-N7 63°; C5-C6-N7-H21 -65°; O4-C5-C8-C9 174°   0.0
2          C1-C2-O4-C5 178°; C2-O4-C5-C6 85°; O4-C5-C6-N7 63°; C5-C6-N7-H21 179°; O4-C5-C8-C9 176°    3.3
3          C1-C2-O4-C5 179°; C2-O4-C5-C6 155°; O4-C5-C6-N7 60°; C5-C6-N7-H21 66°; O4-C5-C8-C9 174°    3.4
4          C1-C2-O4-C5 178°; C2-O4-C5-C6 86°; O4-C5-C6-N7 -171°; C5-C6-N7-H21 -166°; O4-C5-C8-C9 68°  4.4
5          C1-C2-O4-C5 175°; C2-O4-C5-C6 89°; O4-C5-C6-N7 61°; C5-C6-N7-H21 -54°; O4-C5-C8-C9 66°     6.4

### CC(=O)O[C@@H](CO)CF

conformer  shape                                                                                                                      energy above the lowest (kJ/mol)
1          C1-C2-O4-C5 -180°; C2-O4-C5-C6 159°; O4-C5-C6-O7 -63°; C5-C6-O7-H16 64°; O4-C5-C8-F9 -65°                                  0.0
2          C1-C2-O4-C5 -176°; C2-O4-C5-C6 -58°; O4-C5-C6-O7 95°; C5-C6-O7-H16 -60°; O4-C5-C8-F9 61°; hydrogen bond O7-H···O3 1.89 Å   0.8
3          C1-C2-O4-C5 -179°; C2-O4-C5-C6 158°; O4-C5-C6-O7 174°; C5-C6-O7-H16 -84°; O4-C5-C8-F9 -74°                                 2.5
4          C1-C2-O4-C5 177°; C2-O4-C5-C6 85°; O4-C5-C6-O7 -174°; C5-C6-O7-H16 77°; O4-C5-C8-F9 71°                                    3.0
5          C1-C2-O4-C5 -180°; C2-O4-C5-C6 90°; O4-C5-C6-O7 -56°; C5-C6-O7-H16 -38°; O4-C5-C8-F9 176°; hydrogen bond O7-H···O3 2.22 Å  3.7